## Reaction energies, calculated (gas phase, 298.15 K, ±0.6 kcal/mol)

{"reaction": "O=C(O)c1cc(OCCl)[nH]n1 + Cl → COc1cc(C(=O)O)n[nH]1 + ClCl", "delta_h_kcal_per_mol": 28.1, "delta_g_kcal_per_mol": 27.4}
{"reaction": "COc1cc(C)n[nH]1 + O=CO → COc1cc(C(=O)O)n[nH]1 + C", "delta_h_kcal_per_mol": -8.3, "delta_g_kcal_per_mol": -5.7}
{"reaction": "COC(=O)c1cc(OC)[nH]n1 + O → COc1cc(C(=O)O)n[nH]1 + CO", "delta_h_kcal_per_mol": 3.6, "delta_g_kcal_per_mol": 2.6}
{"reaction": "COc1ccn[nH]1 + O=C=O → COc1cc(C(=O)O)n[nH]1", "delta_h_kcal_per_mol": 3.9, "delta_g_kcal_per_mol": 14.6}
{"reaction": "COc1cc(C(=O)O)n[nH]1 + N → COc1cc(C(N)=O)n[nH]1 + O", "delta_h_kcal_per_mol": -3.8, "delta_g_kcal_per_mol": -4.5}
{"reaction": "COc1[nH]nc(C(N)=O)c1[N+](=O)[O-] + O → COc1cc(C(N)=O)n[nH]1 + O[N+](=O)[O-]", "delta_h_kcal_per_mol": 18.2, "delta_g_kcal_per_mol": 16.5}
{"reaction": "COc1cc(C)n[nH]1 + NC=O → COc1cc(C(N)=O)n[nH]1 + C", "delta_h_kcal_per_mol": -10.4, "delta_g_kcal_per_mol": -7.9}
{"reaction": "COc1[nH]nc(C(N)=O)c1Cl + Cl → COc1cc(C(N)=O)n[nH]1 + ClCl", "delta_h_kcal_per_mol": 20.5, "delta_g_kcal_per_mol": 20.0}
{"reaction": "COc1cc(C=NO)[nH]n1 + O → COc1cc(C=O)[nH]n1 + NO", "delta_h_kcal_per_mol": 13.0, "delta_g_kcal_per_mol": 11.8}
{"reaction": "COc1n[nH]c(C=O)c1[N+](=O)[O-] + O → COc1cc(C=O)[nH]n1 + O[N+](=O)[O-]", "delta_h_kcal_per_mol": 23.8, "delta_g_kcal_per_mol": 22.3}
{"reaction": "COc1cc(C(O)O)[nH]n1 → COc1cc(C=O)[nH]n1 + O", "delta_h_kcal_per_mol": 3.9, "delta_g_kcal_per_mol": -7.2}
{"reaction": "CN=Cc1cc(OC)n[nH]1 + O → COc1cc(C=O)[nH]n1 + CN", "delta_h_kcal_per_mol": 6.5, "delta_g_kcal_per_mol": 5.3}